**Computed conformers of O=C(O)[C@H](Cc1ccccc1)N[C@H]1SCCC[C@H]1C(=O)O (gas phase, atoms numbered as in the SMILES, hydrogens last, machine-learned potential, ±0.4 kJ/mol)**

conformer: shape | ΔE (kJ/mol)
- 1: O1-C2-O3-H22 1°; O1-C2-C4-C5 96°; C2-C4-C5-C6 180°; C4-C5-C6-C7 99°; C2-C4-N12-C13 -96°; N12 on C13 axial; C19 on C18 equatorial | 0.0
- 2: O1-C2-O3-H22 1°; O1-C2-C4-C5 104°; C2-C4-C5-C6 -61°; C4-C5-C6-C7 97°; C2-C4-N12-C13 -94°; N12 on C13 axial; C19 on C18 equatorial | 11.6
- 3: O1-C2-O3-H22 -3°; O1-C2-C4-C5 81°; C2-C4-C5-C6 58°; C4-C5-C6-C7 77°; C2-C4-N12-C13 -59°; N12 on C13 axial; C19 on C18 equatorial | 23.5
- 4: O1-C2-O3-H22 180°; O1-C2-C4-C5 130°; C2-C4-C5-C6 176°; C4-C5-C6-C7 105°; C2-C4-N12-C13 -136°; N12 on C13 axial; C19 on C18 equatorial; hydrogen bond N12-H···O1 2.05 Å; hydrogen bond O21-H···N12 1.78 Å | 26.4
- 5: O1-C2-O3-H22 0°; O1-C2-C4-C5 -40°; C2-C4-C5-C6 -67°; C4-C5-C6-C7 -88°; C2-C4-N12-C13 -163°; N12 on C13 equatorial; C19 on C18 axial; hydrogen bond N12-H···O20 2.10 Å | 28.3